**Bond strengths, computed (gas phase, 298.15 K, some bonds left out, ±2 kJ/mol)**

C=C=CN(C)C:

bond: radicals formed; bond dissociation enthalpy (kJ/mol)
- C-N: C=C=C[N]C + methyl radical ([CH3]); 289
- C-N: [CH]=C=C + C[N]C; 298
- C-H: [CH]=C=CN(C)C + hydrogen atom ([H]); 354
- C-H: C=C=[C]N(C)C + hydrogen atom ([H]); 376
- C-H: [CH2]N(C)C=C=C + hydrogen atom ([H]); 383

CN(C)c1cccc(CC(N)=O)c1:

- C-N: methyl radical ([CH3]) + C[N]c1cccc(CC(N)=O)c1; 295
- C-C: [CH2]c1cccc(N(C)C)c1 + N[C]=O; 320
- C-H: CN(C)c1cccc([CH]C(N)=O)c1 + hydrogen atom ([H]); 373
- C-H: [CH2]N(C)c1cccc(CC(N)=O)c1 + hydrogen atom ([H]); 378
- C-N: C[N]C + NC(=O)Cc1c[c]ccc1; 398
- C-N: CN(C)c1cccc(C[C]=O)c1 + amino radical ([NH2]); 418
- C-C: CN(C)c1c[c]ccc1 + [CH2]C(N)=O; 420
- C-H: CN(C)c1[c]c(CC(N)=O)ccc1 + hydrogen atom ([H]); 466
- C-H: CN(C)c1[c]ccc(CC(N)=O)c1 + hydrogen atom ([H]); 467
- C-H: CN(C)c1c[c]cc(CC(N)=O)c1 + hydrogen atom ([H]); 470
- N-H: CN(C)c1cccc(CC([NH])=O)c1 + hydrogen atom ([H]); 472
- C-H: CN(C)c1cc[c]c(CC(N)=O)c1 + hydrogen atom ([H]); 477

C=Cc1cccc(NCCC)c1:

- C-N: C=Cc1cccc([NH])c1 + [CH2]CC; 306
- C-C: [CH2]Nc1cccc(C=C)c1 + ethyl radical ([CH2]C); 335
- N-H: C=Cc1cccc([N]CCC)c1 + hydrogen atom ([H]); 369
- C-C: [CH2]CNc1cccc(C=C)c1 + methyl radical ([CH3]); 376
- C-H: C=Cc1cccc(N[CH]CC)c1 + hydrogen atom ([H]); 380
- C-H: C=Cc1cccc(NC[CH]C)c1 + hydrogen atom ([H]); 414
- C-N: C=Cc1c[c]ccc1 + CCC[NH]; 420
- C-H: [CH2]CCNc1cccc(C=C)c1 + hydrogen atom ([H]); 422
- C-H: C=[C]c1cccc(NCCC)c1 + hydrogen atom ([H]); 432
- C-H: [CH]=Cc1cccc(NCCC)c1 + hydrogen atom ([H]); 464
- C-H: C=Cc1c[c]cc(NCCC)c1 + hydrogen atom ([H]); 469
- C-H: C=Cc1[c]c(NCCC)ccc1 + hydrogen atom ([H]); 472
- C-H: C=Cc1cc[c]c(NCCC)c1 + hydrogen atom ([H]); 473
- C-H: C=Cc1[c]ccc(NCCC)c1 + hydrogen atom ([H]); 474
- C-C: vinyl radical ([CH]=C) + CCCNc1c[c]ccc1; 483

COC(=O)c1c[nH]c2cc(NC(C)=O)ccc12:

- C-N: COC(=O)c1c[nH]c2cc([NH])ccc12 + acetyl radical (C[C]=O); 343
- C-O: methyl radical ([CH3]) + CC(=O)Nc1ccc2c(C([O])=O)c[nH]c2c1; 366
- C-C: COC(=O)c1c[nH]c2cc(N[C]=O)ccc12 + methyl radical ([CH3]); 368
- N-H: COC(=O)C1=C[N]c2cc(NC(C)=O)ccc21 + hydrogen atom ([H]); 389
- N-H: COC(=O)c1c[nH]c2cc([N]C(C)=O)ccc12 + hydrogen atom ([H]); 396
- C-H: [CH2]C(=O)Nc1ccc2c(C(=O)OC)c[nH]c2c1 + hydrogen atom ([H]); 409
- C-H: [CH2]OC(=O)c1c[nH]c2cc(NC(C)=O)ccc12 + hydrogen atom ([H]); 413
- C-O: methoxy radical (C[O]) + CC(=O)Nc1ccc2c([C]=O)c[nH]c2c1; 416
- C-N: COC(=O)c1c[nH]c2c[c]ccc12 + CC([NH])=O; 464
- C-H: COC(=O)c1c[nH]c2cc(NC(C)=O)[c]cc12 + hydrogen atom ([H]); 474
- C-H: COC(=O)c1c[nH]c2[c]c(NC(C)=O)ccc12 + hydrogen atom ([H]); 478
- C-H: COC(=O)c1c[nH]c2cc(NC(C)=O)c[c]c12 + hydrogen atom ([H]); 480
- C-C: CO[C]=O + CC(=O)Nc1ccc2[c]c[nH]c2c1; 492
- C-H: COC(=O)c1[c][nH]c2cc(NC(C)=O)ccc12 + hydrogen atom ([H]); 503

O=[N+]([O-])C1CN(F)CCO1:

- C-N: O=[N+][O-] + FN1C[CH]OCC1; 244
- F-N: O=[N+]([O-])C1C[N]CCO1 + fluorine atom ([F]); 295
- C-H: O=[N+]([O-])C1CN(F)C[CH]O1 + hydrogen atom ([H]); 416

N#CCC#CCCCl:

- C-C: [CH2]C#CCC#N + [CH2]Cl; 324
- C-H: N#C[CH]C#CCCCl + hydrogen atom ([H]); 349
- C-Cl: [CH2]CC#CCC#N + chlorine atom ([Cl]); 356
- C-H: N#CCC#C[CH]CCl + hydrogen atom ([H]); 376
- C-H: N#CCC#CC[CH]Cl + hydrogen atom ([H]); 412
- C-C: [C]#N + [CH2]C#CCCCl; 441
- C-C: [CH2]C#N + [C]#CCCCl; 477
- C-C: [C]#CCC#N + [CH2]CCl; 524

C=Cc1ccc(C(=O)OC)cc1:

- C-O: C=Cc1ccc(C([O])=O)cc1 + methyl radical ([CH3]); 366
- C-H: [CH2]OC(=O)c1ccc(C=C)cc1 + hydrogen atom ([H]); 415
- C-O: C=Cc1ccc([C]=O)cc1 + methoxy radical (C[O]); 420
- C-H: C=[C]c1ccc(C(=O)OC)cc1 + hydrogen atom ([H]); 427
- C-C: C=Cc1cc[c]cc1 + CO[C]=O; 453
- C-H: [CH]=Cc1ccc(C(=O)OC)cc1 + hydrogen atom ([H]); 464
- C-H: C=Cc1[c]cc(C(=O)OC)cc1 + hydrogen atom ([H]); 470
- C-H: C=Cc1c[c]c(C(=O)OC)cc1 + hydrogen atom ([H]); 475
- C-C: vinyl radical ([CH]=C) + COC(=O)c1cc[c]cc1; 486

CC(=O)Nc1ccc(C)c(C(C)=O)c1:

- C-N: acetyl radical (C[C]=O) + CC(=O)c1cc([NH])ccc1C; 347
- C-C: CC(=O)Nc1ccc(C)c([C]=O)c1 + methyl radical ([CH3]); 348
- C-C: methyl radical ([CH3]) + CC(=O)c1cc(N[C]=O)ccc1C; 369
- C-H: [CH2]c1ccc(NC(C)=O)cc1C(C)=O + hydrogen atom ([H]); 372
- N-H: CC(=O)[N]c1ccc(C)c(C(C)=O)c1 + hydrogen atom ([H]); 402
- C-C: CC(=O)Nc1c[c]c(C)cc1 + acetyl radical (C[C]=O); 403
- C-H: [CH2]C(=O)c1cc(NC(C)=O)ccc1C + hydrogen atom ([H]); 405
- C-H: [CH2]C(=O)Nc1ccc(C)c(C(C)=O)c1 + hydrogen atom ([H]); 410
- C-C: CC(=O)Nc1cc[c]c(C(C)=O)c1 + methyl radical ([CH3]); 422
- C-N: CC([NH])=O + CC(=O)c1c[c]ccc1C; 462
- C-H: CC(=O)Nc1[c]c(C(C)=O)c(C)cc1 + hydrogen atom ([H]); 465
- C-H: CC(=O)Nc1c[c]c(C)c(C(C)=O)c1 + hydrogen atom ([H]); 471
- C-H: CC(=O)Nc1[c]cc(C)c(C(C)=O)c1 + hydrogen atom ([H]); 472